Calculated conformers (isolated molecules, atoms numbered as in the SMILES, hydrogens last, machine-learned potential, ±0.1 kcal/mol)

Br[C@@H]1N[C@H]1[C@H]1CO1

| conformer | shape | energy above the lowest (kcal/mol) |
| --- | --- | --- |
| 1 | N3-C4-C5-C6 -44° | 0.00 |
| 2 | N3-C4-C5-C6 50° | 2.48 |
| 3 | N3-C4-C5-C6 77° | 3.93 |

13
Br[C@@H]1N[C@H]1[C@H]1CO1 conformer 1, 0.00 kcal/mol
Br -3.2127 1.3957 -0.1164
C -1.3376 1.0496 -0.2253
N -0.8971 0.1377 -1.2562
C -0.7830 -0.2579 0.1540
C 0.5681 -0.3126 0.7822
C 1.6941 -0.9243 0.0797
O 1.5580 0.5024 0.1566
H -0.7631 1.9440 -0.0377
H 0.0078 0.4614 -1.5897
H -1.4731 -1.0372 0.4495
H 0.5873 -0.2868 1.8657
H 1.5288 -1.3417 -0.9055
H 2.5226 -1.3303 0.6430

13
Br[C@@H]1N[C@H]1[C@H]1CO1 conformer 2, 2.48 kcal/mol
Br -2.9260 -0.6859 -1.1446
C -1.4194 -0.1503 -0.0930
N -1.0070 1.2327 -0.0996
C -0.1815 0.2140 -0.7958
C 1.1651 -0.0594 -0.2238
C 1.3615 -0.3498 1.1903
O 1.4180 -1.3978 0.2183
H -1.4209 -0.6603 0.8569
H -1.5532 1.7631 -0.7687
H -0.2433 0.1926 -1.8763
H 1.9927 0.3807 -0.7685
H 2.3077 -0.1016 1.6523
H 0.5063 -0.3781 1.8525

13
Br[C@@H]1N[C@H]1[C@H]1CO1 conformer 3, 3.93 kcal/mol
Br 2.6208 1.2249 -1.5808
C 1.2179 0.1375 -0.8768
N 0.1318 -0.1757 -1.7786
C -0.1083 0.7145 -0.6205
C -0.9766 0.2465 0.4922
C -0.5431 -0.7070 1.5142
O -0.6407 0.6868 1.8075
H 1.6201 -0.6312 -0.2371
H -0.2051 -1.1135 -1.5825
H -0.2572 1.7448 -0.9166
H -2.0400 0.2984 0.2800
H 0.4657 -1.0972 1.5020
H -1.2853 -1.3289 1.9972

O=C(O[C@@]12C[C@H]([N+](=O)[O-])OCC[C@@H]1CCN2)c1nnsn1

| conformer | shape | energy above the lowest (kcal/mol) |
| --- | --- | --- |
| 1 | O1-C2-O3-C4 -3°; C2-O3-C4-C5 73°; C5-C6-N7-O8 73°; O1-C2-C17-N18 179°; hydrogen bond N16-H···O1 2.23 Å | 0.00 |
| 2 | O1-C2-O3-C4 -4°; C2-O3-C4-C5 72°; C5-C6-N7-O8 70°; O1-C2-C17-N18 171°; hydrogen bond N16-H···O1 2.23 Å | 0.01 |
| 3 | O1-C2-O3-C4 -2°; C2-O3-C4-C5 72°; C5-C6-N7-O8 71°; O1-C2-C17-N18 2°; hydrogen bond N16-H···O1 2.23 Å | 0.16 |
| 4 | O1-C2-O3-C4 4°; C2-O3-C4-C5 70°; C5-C6-N7-O8 -106°; O1-C2-C17-N18 9°; hydrogen bond N16-H···O1 2.20 Å | 1.41 |
| 5 | O1-C2-O3-C4 4°; C2-O3-C4-C5 -66°; C5-C6-N7-O8 61°; O1-C2-C17-N18 -174° | 1.75 |

COC(=O)[C@@H]1C=CCC[C@@H]1S(C)(=O)=O

| conformer | shape | energy above the lowest (kcal/mol) |
| --- | --- | --- |
| 1 | C1-O2-C3-O4 1°; O2-C3-C5-C6 -82°; C9-C10-S11-C12 -33° | 0.00 |
| 2 | C1-O2-C3-O4 -8°; O2-C3-C5-C6 54°; C9-C10-S11-C12 -178° | 0.61 |
| 3 | C1-O2-C3-O4 8°; O2-C3-C5-C6 -134°; C9-C10-S11-C12 -180° | 0.95 |
| 4 | C1-O2-C3-O4 9°; O2-C3-C5-C6 -162°; C9-C10-S11-C12 -83° | 1.13 |
| 5 | C1-O2-C3-O4 8°; O2-C3-C5-C6 -133°; C9-C10-S11-C12 63° | 2.36 |